Calculated electron affinities of radicals (isolated molecules, 298.15 K, from a machine-learned potential, ±2 kJ/mol):

radical: anion; electron affinity (kJ/mol)
[C]#CCNc1cccc(CN)c1: [C-]#CCNc1cccc(CN)c1; 318.9
C#CC[N]c1cccc(CN)c1: C#CC[N-]c1cccc(CN)c1; 190.7
C#CCNc1cccc(C[NH])c1: C#CCNc1cccc(C[NH-])c1; 102.8
CC(C)(C)COC(=O)[C](O)S(C)(=O)=O: CC(C)(C)COC(=O)[C-](O)S(C)(=O)=O; 233.6
[CH2]S(=O)(=O)C(O)C(=O)OCC(C)(C)C: [CH2-]S(=O)(=O)C(O)C(=O)OCC(C)(C)C; 259.6
[NH]C=[O+][O-]: [NH-]C=[O+][O-]; 224.7